Computed reaction enthalpies from bond strengths (gas phase, 298.15 K, bond dissociation enthalpies in kJ/mol, ±2 kJ/mol)

N#Cc1cocc1C(=O)O + N -> NC(=O)O + N#Cc1ccoc1: ΔH -23 kJ/mol
  broken: C-C in N#Cc1cocc1C(=O)O 472, N-H in N 449
  formed: C-N in NC(=O)O 435, C-H in N#Cc1ccoc1 509

COC(O)CNC(C)=O + O -> CC(=O)O + COC(O)CN: ΔH 23 kJ/mol
  broken: C-N in COC(O)CNC(C)=O 410, O-H in O 496
  formed: C-O in CC(=O)O 457, N-H in COC(O)CN 426